Calculated bond strengths (gas phase, 298.15 K, some bonds left out, ±3 kJ/mol)

CC(C)(C)N1CCC(C=O)CC1

bond  radicals formed                                  bond dissociation enthalpy (kJ/mol)
C-H   [CH2]C(C)(C)N1CCC(C=O)CC1 + hydrogen atom ([H])  421.3
C-H   CC(C)(C)N1C[CH]C(C=O)CC1 + hydrogen atom ([H])   418.5
C-H   CC(C)(C)N1[CH]CC(C=O)CC1 + hydrogen atom ([H])   379.2
C-H   CC(C)(C)N1CCC([C]=O)CC1 + hydrogen atom ([H])    371.2
C-H   CC(C)(C)N1CC[C](C=O)CC1 + hydrogen atom ([H])    360.9
C-C   CC(C)(C)N1CC[CH]CC1 + formyl radical ([CH]=O)    345.6
C-C   methyl radical ([CH3]) + C[C](C)N1CCC(C=O)CC1    337.2
C-N   tert-butyl radical (C[C](C)C) + O=CC1CC[N]CC1    317.4

O=[N+]([O-])c1cccc(S(=O)(=O)NCCO)c1

bond  radicals formed                                                   bond dissociation enthalpy (kJ/mol)
C-H   O=[N+]([O-])c1[c]c(S(=O)(=O)NCCO)ccc1 + hydrogen atom ([H])       489.6
C-H   O=[N+]([O-])c1[c]ccc(S(=O)(=O)NCCO)c1 + hydrogen atom ([H])       485.1
C-H   O=[N+]([O-])c1cc[c]c(S(=O)(=O)NCCO)c1 + hydrogen atom ([H])       480.8
C-H   O=[N+]([O-])c1c[c]cc(S(=O)(=O)NCCO)c1 + hydrogen atom ([H])       476.5
O-H   [O]CCNS(=O)(=O)c1cccc([N+](=O)[O-])c1 + hydrogen atom ([H])       445.1
N-H   O=[N+]([O-])c1cccc(S(=O)(=O)[N]CCO)c1 + hydrogen atom ([H])       425.3
C-O   [CH2]CNS(=O)(=O)c1cccc([N+](=O)[O-])c1 + hydroxyl radical ([OH])  402.7
C-H   O=[N+]([O-])c1cccc(S(=O)(=O)N[CH]CO)c1 + hydrogen atom ([H])      397.8
C-H   O=[N+]([O-])c1cccc(S(=O)(=O)NC[CH]O)c1 + hydrogen atom ([H])      391.4
C-N   [NH]S(=O)(=O)c1cccc([N+](=O)[O-])c1 + [CH2]CO                     385.6
C-C   [CH2]NS(=O)(=O)c1cccc([N+](=O)[O-])c1 + [CH2]O                    351.5
C-S   O=[N+]([O-])c1c[c]ccc1 + O=[S](=O)NCCO                            351.0
N-S   O=[N+]([O-])c1cccc([S](=O)=O)c1 + [NH]CCO                         314.9
C-N   O=[N+][O-] + O=S(=O)(NCCO)c1c[c]ccc1                              301.5

CC(=O)OC(=C=O)Cc1ccc([N+](=O)[O-])cc1

bond  radicals formed                                                  bond dissociation enthalpy (kJ/mol)
C-H   CC(=O)OC(=C=O)Cc1c[c]c([N+](=O)[O-])cc1 + hydrogen atom ([H])    482.8
C-H   CC(=O)OC(=C=O)Cc1[c]cc([N+](=O)[O-])cc1 + hydrogen atom ([H])    476.7
C-H   [CH2]C(=O)OC(=C=O)Cc1ccc([N+](=O)[O-])cc1 + hydrogen atom ([H])  424.1
C-C   methyl radical ([CH3]) + O=[C]OC(=C=O)Cc1ccc([N+](=O)[O-])cc1    411.3
C-C   [CH2]C(=C=O)OC(C)=O + O=[N+]([O-])c1cc[c]cc1                     364.6
C-O   CC([O])=O + O=C=[C]Cc1ccc([N+](=O)[O-])cc1                       347.9
C-H   CC(=O)OC(=C=O)[CH]c1ccc([N+](=O)[O-])cc1 + hydrogen atom ([H])   333.0
C-C   CC(=O)O[C]=C=O + [CH2]c1ccc([N+](=O)[O-])cc1                     323.6
C-O   acetyl radical (C[C]=O) + [O]C(=C=O)Cc1ccc([N+](=O)[O-])cc1      272.5

COP(=O)(CCCS(C)(=O)=O)OC

bond  radicals formed                                     bond dissociation enthalpy (kJ/mol)
O-P   methoxy radical (C[O]) + CO[P](=O)CCCS(C)(=O)=O     458.3
C-H   [CH2]S(=O)(=O)CCCP(=O)(OC)OC + hydrogen atom ([H])  430.8
C-H   COP(=O)(CC[CH]S(C)(=O)=O)OC + hydrogen atom ([H])   415.2
C-H   [CH2]OP(=O)(CCCS(C)(=O)=O)OC + hydrogen atom ([H])  414.8
C-H   COP(=O)([CH]CCS(C)(=O)=O)OC + hydrogen atom ([H])   413.7
C-H   COP(=O)(C[CH]CS(C)(=O)=O)OC + hydrogen atom ([H])   402.8
C-C   [CH2]CP(=O)(OC)OC + [CH2]S(C)(=O)=O                 388.9
C-P   CO[P](=O)OC + [CH2]CCS(C)(=O)=O                     388.4
C-O   methyl radical ([CH3]) + COP([O])(=O)CCCS(C)(=O)=O  379.0
C-C   [CH2]P(=O)(OC)OC + [CH2]CS(C)(=O)=O                 376.1
C-S   [CH2]CCP(=O)(OC)OC + C[S](=O)=O                     306.8
C-S   COP(=O)(CCC[S](=O)=O)OC + methyl radical ([CH3])    295.4

NS(=O)(=O)C1(B(O)O)CC(NS(=O)(=O)c2ccoc2)OC1F

bond  radicals formed                                                        bond dissociation enthalpy (kJ/mol)
B-O   NS(=O)(=O)C1([B]O)CC(NS(=O)(=O)c2ccoc2)OC1F + hydroxyl radical ([OH])  633.1
C-H   NS(=O)(=O)C1(B(O)O)CC(NS(=O)(=O)c2[c]occ2)OC1F + hydrogen atom ([H])   511.2
C-H   NS(=O)(=O)C1(B(O)O)CC(NS(=O)(=O)c2[c]coc2)OC1F + hydrogen atom ([H])   508.9
C-H   NS(=O)(=O)C1(B(O)O)CC(NS(=O)(=O)c2c[c]oc2)OC1F + hydrogen atom ([H])   505.0
O-H   NS(=O)(=O)C1(B([O])O)CC(NS(=O)(=O)c2ccoc2)OC1F + hydrogen atom ([H])   499.7
C-F   NS(=O)(=O)C1(B(O)O)[CH]OC(NS(=O)(=O)c2ccoc2)C1 + fluorine atom ([F])   475.5
N-H   [NH]S(=O)(=O)C1(B(O)O)CC(NS(=O)(=O)c2ccoc2)OC1F + hydrogen atom ([H])  449.6
C-B   NS(=O)(=O)[C]1CC(NS(=O)(=O)c2ccoc2)OC1F + O[B]O                        442.8
N-H   NS(=O)(=O)C1(B(O)O)CC([N]S(=O)(=O)c2ccoc2)OC1F + hydrogen atom ([H])   438.7
C-H   NS(=O)(=O)C1(B(O)O)CC(NS(=O)(=O)c2ccoc2)O[C]1F + hydrogen atom ([H])   421.1
C-H   NS(=O)(=O)C1(B(O)O)[CH]C(NS(=O)(=O)c2ccoc2)OC1F + hydrogen atom ([H])  404.6
C-H   NS(=O)(=O)C1(B(O)O)C[C](NS(=O)(=O)c2ccoc2)OC1F + hydrogen atom ([H])   404.3
C-S   NS(=O)(=O)C1(B(O)O)CC(N[S](=O)=O)OC1F + [c]1ccoc1                      385.3
C-N   NS(=O)(=O)C1(B(O)O)C[CH]OC1F + [NH]S(=O)(=O)c1ccoc1                    383.3
N-S   amino radical ([NH2]) + O=[S](=O)C1(B(O)O)CC(NS(=O)(=O)c2ccoc2)OC1F    328.6
N-S   [NH]C1CC(B(O)O)(S(N)(=O)=O)C(F)O1 + O=[S](=O)c1ccoc1                   318.4
C-S   N[S](=O)=O + O=S(=O)(NC1C[C](B(O)O)C(F)O1)c1ccoc1                      283.9

CC(=O)OOC(=O)CCC(=O)O

bond  radicals formed                                  bond dissociation enthalpy (kJ/mol)
O-H   CC(=O)OOC(=O)CCC([O])=O + hydrogen atom ([H])    464.2
C-O   CC(=O)OOC(=O)CC[C]=O + hydroxyl radical ([OH])   461.4
C-H   [CH2]C(=O)OOC(=O)CCC(=O)O + hydrogen atom ([H])  415.4
C-H   CC(=O)OOC(=O)[CH]CC(=O)O + hydrogen atom ([H])   402.4
C-H   CC(=O)OOC(=O)C[CH]C(=O)O + hydrogen atom ([H])   401.7
C-C   [CH2]CC(=O)OOC(C)=O + O=[C]O                     392.4
C-O   acetyl radical (C[C]=O) + [O]OC(=O)CCC(=O)O      362.9
C-O   CC(=O)O[O] + O=[C]CCC(=O)O                       361.0
C-C   [CH2]C(=O)OOC(C)=O + [CH2]C(=O)O                 351.0
O-O   CC([O])=O + [O]C(=O)CCC(=O)O                     150.3

CC(C)(C)c1ccccc1C#Cc1c[nH]nc1C#C[Si](C)(C)C

bond  radicals formed                                                        bond dissociation enthalpy (kJ/mol)
C-C   [C]#Cc1ccccc1C(C)(C)C + C[Si](C)(C)C#Cc1[c]c[nH]n1                     616.0
C-C   CC(C)(C)c1ccccc1C#Cc1[c]n[nH]c1 + [C]#C[Si](C)(C)C                     603.4
C-Si  [C]#Cc1n[nH]cc1C#Cc1ccccc1C(C)(C)C + C[Si](C)C                         552.5
C-H   CC(C)(C)c1ccccc1C#Cc1[c][nH]nc1C#C[Si](C)(C)C + hydrogen atom ([H])    502.8
C-H   CC(C)(C)c1ccc[c]c1C#Cc1c[nH]nc1C#C[Si](C)(C)C + hydrogen atom ([H])    473.9
C-H   CC(C)(C)c1cc[c]cc1C#Cc1c[nH]nc1C#C[Si](C)(C)C + hydrogen atom ([H])    470.8
C-H   CC(C)(C)c1c[c]ccc1C#Cc1c[nH]nc1C#C[Si](C)(C)C + hydrogen atom ([H])    470.5
C-H   CC(C)(C)c1[c]cccc1C#Cc1c[nH]nc1C#C[Si](C)(C)C + hydrogen atom ([H])    461.4
C-H   [CH2][Si](C)(C)C#Cc1n[nH]cc1C#Cc1ccccc1C(C)(C)C + hydrogen atom ([H])  425.3
C-H   [CH2]C(C)(C)c1ccccc1C#Cc1c[nH]nc1C#C[Si](C)(C)C + hydrogen atom ([H])  422.8
N-H   CC(C)(C)c1ccccc1C#CC1=C[N]N=C1C#C[Si](C)(C)C + hydrogen atom ([H])     418.2
C-C   tert-butyl radical (C[C](C)C) + C[Si](C)(C)C#Cc1n[nH]cc1C#Cc1[c]cccc1  411.9
C-Si  C[Si](C)C#Cc1n[nH]cc1C#Cc1ccccc1C(C)(C)C + methyl radical ([CH3])      386.8
C-C   methyl radical ([CH3]) + C[C](C)c1ccccc1C#Cc1c[nH]nc1C#C[Si](C)(C)C    316.7